Isomers of C7H12N2O, calculated (gas phase, 298.15 K, ±0.8 kJ/mol)

{"isomer": "C=C/C=C(\\C(N)=O)N(C)C", "enthalpy_above_the_lowest_of_these_kj_per_mol": 0.0}
{"isomer": "C=C/C=C(/C(N)=O)N(C)C", "enthalpy_above_the_lowest_of_these_kj_per_mol": 9.8}